Effects of one substituent (computed, isolated molecules, 298.15 K, machine-learned potential, ±0.03 eV)

Addition of hydrogen cyanide to the carbonyl group with C#N

| substituent | molecule | product | reaction enthalpy (eV) |
| --- | --- | --- | --- |
| dimethylamino | CN(C)CC(=O)CCl | CN(C)CC(O)(C#N)CCl | -0.624 |
| methoxycarbonyl | COC(=O)CC(=O)CCl | COC(=O)CC(O)(C#N)CCl | -0.601 |
| dihydroxyboryl | O=C(CCl)CB(O)O | N#CC(O)(CCl)CB(O)O | -0.462 |
| H | CC(=O)CCl | CC(O)(C#N)CCl | -0.542 |
| 2-thienyl | O=C(CCl)Cc1cccs1 | N#CC(O)(CCl)Cc1cccs1 | -0.572 |
| amino | NCC(=O)CCl | N#CC(O)(CN)CCl | -0.646 |
| acetamido | CC(=O)NCC(=O)CCl | CC(=O)NCC(O)(C#N)CCl | -0.672 |
| silyl | O=C(C[SiH3])CCl | N#CC(O)(C[SiH3])CCl | -0.469 |
| aminomethyl | NCCC(=O)CCl | N#CC(O)(CCl)CCN | -0.637 |
| methylsulfonyl | CS(=O)(=O)CC(=O)CCl | CS(=O)(=O)CC(O)(C#N)CCl | -0.569 |
| acetoxy | CC(=O)OCC(=O)CCl | CC(=O)OCC(O)(C#N)CCl | -0.580 |
| benzyl | O=C(CCl)CCc1ccccc1 | N#CC(O)(CCl)CCc1ccccc1 | -0.553 |
| methoxy | COCC(=O)CCl | COCC(O)(C#N)CCl | -0.612 |
| carbamoyl | NC(=O)CC(=O)CCl | N#CC(O)(CCl)CC(N)=O | -0.661 |

Bond dissociation enthalpy

| substituent | molecule | product | bond dissociation enthalpy (eV) |
| --- | --- | --- | --- |
| carboxymethyl | Nc1ccc(C(CCC(=O)O)N=O)cc1 | Nc1ccc([CH]N=O)cc1 + [CH2]CC(=O)O | 2.405 |
| 2-furyl | Nc1ccc(C(Cc2ccco2)N=O)cc1 | Nc1ccc([CH]N=O)cc1 + [CH2]c1ccco1 | 1.730 |
| amino | NCC(N=O)c1ccc(N)cc1 | [CH2]N + Nc1ccc([CH]N=O)cc1 | 2.089 |
| methoxy | COCC(N=O)c1ccc(N)cc1 | [CH2]OC + Nc1ccc([CH]N=O)cc1 | 2.235 |
| dimethylamino | CN(C)CC(N=O)c1ccc(N)cc1 | [CH2]N(C)C + Nc1ccc([CH]N=O)cc1 | 2.010 |
| H | CC(N=O)c1ccc(N)cc1 | [CH3] + Nc1ccc([CH]N=O)cc1 | 2.397 |
| 2-oxopropyl | CC(=O)CCC(N=O)c1ccc(N)cc1 | [CH2]CC(C)=O + Nc1ccc([CH]N=O)cc1 | 2.418 |
| silyl | Nc1ccc(C(C[SiH3])N=O)cc1 | Nc1ccc([CH]N=O)cc1 + [CH2][SiH3] | 2.293 |

Oxime formation with NO

| substituent | molecule | product | reaction enthalpy (eV) |
| --- | --- | --- | --- |
| isopropenyl | C=C(C)C(=O)CC(=O)OC | C=C(C)C(CC(=O)OC)=NO + O | -0.514 |
| H | COC(=O)CC=O | COC(=O)CC=NO + O | -0.636 |
| hydroxymethyl | COC(=O)CC(=O)CO | COC(=O)CC(CO)=NO + O | -0.504 |
| tert-butyl | COC(=O)CC(=O)C(C)(C)C | COC(=O)CC(=NO)C(C)(C)C + O | -0.505 |
| phenyl | COC(=O)CC(=O)c1ccccc1 | COC(=O)CC(=NO)c1ccccc1 + O | -0.456 |
| benzyl | COC(=O)CC(=O)Cc1ccccc1 | COC(=O)CC(Cc1ccccc1)=NO + O | -0.512 |